Reaction enthalpies from bond strengths, computed (gas phase, 298.15 K, bond dissociation enthalpies in kcal/mol, machine-learned potential, ±0.5 kcal/mol)

CC(Cl)CCCl + OO → O + CC(Cl)C(O)CCl; broken H-C in CC(Cl)CCCl 99.0, O-O in OO 50.1; formed H-O in O 118.6, C-O in CC(Cl)C(O)CCl 95.3; ΔH 149.1 - 213.9 = -64.8 kcal/mol